Computed bond dissociation enthalpy by substituent (gas phase, 298.15 K, machine-learned potential, ±0.02 eV):

substituent: molecule; product; bond dissociation enthalpy (eV)
dimethylphosphino: CP(C)c1ccnc(CN)n1; CP(C)c1[c]cnc(CN)n1 + [H]; 4.975
4-methylphenyl: Cc1ccc(-c2ccnc(CN)n2)cc1; Cc1ccc(-c2[c]cnc(CN)n2)cc1 + [H]; 4.906
isopropyl: CC(C)c1ccnc(CN)n1; CC(C)c1[c]cnc(CN)n1 + [H]; 4.958
methoxymethyl: COCc1ccnc(CN)n1; COCc1[c]cnc(CN)n1 + [H]; 5.028
hydroxymethyl: NCc1nccc(CO)n1; NCc1nc[c]c(CO)n1 + [H]; 4.980

nitro: O=[N+]([O-])c1ccc2c(C3CC3)c[nH]c2c1; O=[N+]([O-])c1[c]c2[nH]cc(C3CC3)c2cc1 + [H]; 5.037
aminomethyl: NCc1ccc2c(C3CC3)c[nH]c2c1; NCc1[c]c2[nH]cc(C3CC3)c2cc1 + [H]; 4.910
dimethylamino: CN(C)c1ccc2c(C3CC3)c[nH]c2c1; CN(C)c1[c]c2[nH]cc(C3CC3)c2cc1 + [H]; 4.888
hydroxymethyl: OCc1ccc2c(C3CC3)c[nH]c2c1; OCc1[c]c2[nH]cc(C3CC3)c2cc1 + [H]; 4.942
methyl: Cc1ccc2c(C3CC3)c[nH]c2c1; Cc1[c]c2[nH]cc(C3CC3)c2cc1 + [H]; 4.915